Isomers, computed (gas phase, 298.15 K):

C4H4O2 (±1.2 kJ/mol):

isomer: enthalpy above the lowest of these (kJ/mol)
- C#CCOC=O: 0
- C#CC/C=[O+]\[O-]: 398

C8H11NO2 (±0.9 kJ/mol):

- C#CCCC(=O)O/N=C/CC: 0
- C#CCCC(=O)O/N=C\CC: 3

C13H25NO3Si (±1.2 kJ/mol):

- C[C@]1(CN)CO[C@H]2O[C@H]([Si](C)(C)C)[C@@H](C=O)C[C@H]21: 0
- C[C@]1(CN)CO[C@@H]2O[C@H]([Si](C)(C)C)[C@H](C=O)C[C@@H]21: 6
- C[C@]1(CN)CO[C@H]2O[C@@H]([Si](C)(C)C)[C@@H](C=O)C[C@@H]21: 14
- C[C@]1(CN)CO[C@H]2O[C@@H]([Si](C)(C)C)[C@H](C=O)C[C@@H]21: 17

C10H8ClFO2 (±3 kJ/mol):

- O=C(CCl)CC(=O)c1ccc(F)cc1: 0
- O=C(CF)CC(=O)c1ccc(Cl)cc1: 9